Tautomeric equilibria, calculated (gas phase, 298.15 K, ±1.2 to 3 kJ/mol)

tautomer A: tautomer B, ΔH (A to B) (kJ/mol), ΔG (A to B) (kJ/mol), B at equilibrium (%)
- COCNC(=O)c1cccc([N+](=O)[O-])c1: COCN=C(O)c1cccc([N+](=O)[O-])c1, 42.1, 44.0, <1
- NC(=O)C1CC([N+](=O)[O-])OC1=O: NC(=O)c1cc([NH+]([O-])O)oc1O, 167.3, 164.2, <1
- NC(=O)C1CC([N+](=O)[O-])OC1=O: NC(=O)C1=C(O)OC([N+](=O)[O-])C1, 54.4, 55.0, <1
- NC(=O)C1CC([N+](=O)[O-])OC1=O: NC(=O)C1CC(=[N+]([O-])O)OC1=O, 71.7, 70.3, <1
- NC(=O)C1CC([N+](=O)[O-])OC1=O: NC(O)=C1CC(=[N+]([O-])O)OC1=O, 97.9, 97.4, <1
- O=C(OCc1ccccc1)C(O)S: OC(S)=C(O)OCc1ccccc1, 101.4, 97.7, <1
- O=C(OCc1ccccc1)C(O)S: OC(=S)C(O)OCc1ccccc1, 49.0, 51.0, <1
- O=C(OCc1ccccc1)C(O)S: O=C(S)C(O)OCc1ccccc1, 31.0, 30.9, <1
- CC(=O)Nc1cscc1[N+](=O)[O-]: C=C(O)Nc1cscc1[N+](=O)[O-], 109.4, 111.5, <1
- CC(=O)Nc1cscc1[N+](=O)[O-]: CC(O)=Nc1cscc1[N+](=O)[O-], 61.8, 62.7, <1
- C#CCC(=O)O: C#CC=C(O)O, 65.6, 67.0, <1
- O=C(C=CCBr)CCO: OCC=C(O)C=CCBr, 31.8, 32.6, <1